**Computed bond dissociation enthalpies (gas phase, 298.15 K, some bonds left out, from a machine-learned potential, ±0.4 kcal/mol)**

**FN1CCC(C2CC2)C1**

bond  radicals formed                           bond dissociation enthalpy (kcal/mol)
C-H   FN1CCC(C2[CH]C2)C1 + hydrogen atom ([H])  108.8
C-H   FN1CCC([C]2CC2)C1 + hydrogen atom ([H])   106.1
C-H   FN1C[CH]C(C2CC2)C1 + hydrogen atom ([H])  98.0
C-C   FN1C[CH]CC1 + [CH]1CC1                    96.4
C-H   FN1CC[C](C2CC2)C1 + hydrogen atom ([H])   94.5
F-N   fluorine atom ([F]) + C1CC(C2CC2)C[N]1    69.0

**FN1CCC(S)C1**

bond  radicals formed                        bond dissociation enthalpy (kcal/mol)
C-H   FN1C[CH]C(S)C1 + hydrogen atom ([H])   97.4
C-H   FN1CC[C](S)C1 + hydrogen atom ([H])    92.2
S-H   FN1CCC([S])C1 + hydrogen atom ([H])    87.2
C-S   FN1C[CH]CC1 + sulfanyl radical ([SH])  72.0
F-N   fluorine atom ([F]) + SC1CC[N]C1       68.8

**FN1CCCC1**

bond  radicals formed                    bond dissociation enthalpy (kcal/mol)
C-H   FN1C[CH]CC1 + hydrogen atom ([H])  97.9
F-N   fluorine atom ([F]) + C1CC[N]C1    69.2